Calculated electron affinities of radicals (isolated molecules, 298.15 K, ±3 kJ/mol)

radical: anion | electron affinity (kJ/mol)
CC1CCCCC[C]1C(=O)Nc1cnnc2ccccc12: CC1CCCCC[C-]1C(=O)Nc1cnnc2ccccc12 | 191
CC1CCCCCC1C(=O)[N]c1cnnc2ccccc12: CC1CCCCCC1C(=O)[N-]c1cnnc2ccccc12 | 326